Calculated reaction enthalpies from bond strengths (gas phase, 298.15 K, bond dissociation enthalpies in kJ/mol, machine-learned potential, ±2 kJ/mol):

C=Cc1ccc(C(F)(F)F)nc1 + F → C=Cc1ccc(F)nc1 + FC(F)F
Broken: C-C in C=Cc1ccc(C(F)(F)F)nc1 437.8, F-H in F 570.3
Formed: C-F in C=Cc1ccc(F)nc1 529.2, C-H in FC(F)F 446.1
ΔH = 1008.1 - 975.3 = 32.8 kJ/mol